Dissociation curves, computed (gas phase, molecules kept rigid in the shapes that they have in contact, zero with the same shapes far apart, from a machine-learned potential, ±0.4 kJ/mol):

**Clc1cnco1 and NC=O (formamide), N···H**

distance (Å),energy (kJ/mol)
1.65,-13
1.85,-32
2.05,-36
2.25,-34
2.45,-29
2.75,-22
3.05,-16
3.55,-10
4.05,-6
5.05,-2
6.05,-1
8.05,0

**C/C=C(/C)Br and CNC (dimethylamine), Br···N**

distance (Å),energy (kJ/mol)
3.33,-9
3.53,-15
3.73,-16
3.93,-15
4.13,-14
4.43,-11
4.73,-8
5.23,-5
5.73,-3
6.73,-1
7.73,-1
9.73,0

**O[C@@H](S)CCl and CN (methylamine), H···N**

distance (Å),energy (kJ/mol)
1.40,-18
1.60,-45
1.80,-51
2.00,-47
2.20,-41
2.50,-31
2.80,-23
3.30,-13
3.80,-8
4.80,-3
5.80,-1
7.80,-1

**C=C=CCCF and C#N (hydrogen cyanide), C···C**

distance (Å),energy (kJ/mol)
2.97,-19
3.17,-24
3.37,-25
3.57,-25
3.77,-23
4.07,-19
4.37,-16
4.87,-11
5.37,-8
6.37,-4
7.37,-2
9.37,-1